Conformers, calculated (isolated molecules, atoms numbered as in the SMILES, hydrogens last, machine-learned potential, ±0.1 kcal/mol)

**C[C@]1(CN)CO[C@H]2O[C@@H]([Si](C)(C)C)[C@@H](C=O)C[C@@H]21**

conformer: shape | ΔE (kcal/mol)
1: C1-C2-C3-N4 174°; C2-C3-N4-H24 166°; O8-C9-Si10-C11 49°; C9-C14-C15-O16 130°; O6 on C7 equatorial; Si10 on C9 equatorial; C15 on C14 axial; C2 on C18 equatorial | 0.00
2: C1-C2-C3-N4 60°; C2-C3-N4-H24 168°; O8-C9-Si10-C11 54°; C9-C14-C15-O16 -119°; O6 on C7 equatorial; Si10 on C9 equatorial; C15 on C14 axial; C2 on C18 equatorial | 1.90
3: C1-C2-C3-N4 -63°; C2-C3-N4-H24 77°; O8-C9-Si10-C11 175°; C9-C14-C15-O16 -129°; O6 on C7 equatorial; Si10 on C9 equatorial; C15 on C14 axial; C2 on C18 equatorial | 1.91
4: C1-C2-C3-N4 62°; C2-C3-N4-H24 -166°; O8-C9-Si10-C11 -67°; C9-C14-C15-O16 -157°; O6 on C7 equatorial; Si10 on C9 equatorial; C15 on C14 axial; C2 on C18 equatorial | 2.30
5: C1-C2-C3-N4 175°; C2-C3-N4-H24 -65°; O8-C9-Si10-C11 55°; C9-C14-C15-O16 -133°; O6 on C7 equatorial; Si10 on C9 equatorial; C15 on C14 axial; C2 on C18 equatorial | 2.62

**C[C@]1(CN)CO[C@@H]2O[C@H]([Si](C)(C)C)[C@H](C=O)C[C@@H]21**

1: C1-C2-C3-N4 64°; C2-C3-N4-H24 -76°; O8-C9-Si10-C11 -94°; C9-C14-C15-O16 -117°; O6 on C7 axial; Si10 on C9 axial; C15 on C14 equatorial; C2 on C18 equatorial | 0.00
2: C1-C2-C3-N4 -59°; C2-C3-N4-H24 78°; O8-C9-Si10-C11 147°; C9-C14-C15-O16 -117°; O6 on C7 axial; Si10 on C9 axial; C15 on C14 equatorial; C2 on C18 equatorial | 0.21
3: C1-C2-C3-N4 -58°; C2-C3-N4-H24 59°; O8-C9-Si10-C11 148°; C9-C14-C15-O16 -117°; O6 on C7 axial; Si10 on C9 axial; C15 on C14 equatorial; C2 on C18 equatorial | 1.04
4: C1-C2-C3-N4 -179°; C2-C3-N4-H24 -172°; O8-C9-Si10-C11 148°; C9-C14-C15-O16 -117°; O6 on C7 axial; Si10 on C9 axial; C15 on C14 equatorial; C2 on C18 equatorial | 1.57

**C[C@]1(CN)OC[C@H]2CCC[C@H]2SC[C@H]1C#N**

1: C1-C2-C3-N4 67°; C2-C3-N4-H22 -146° | 0.00
2: C1-C2-C3-N4 -55°; C2-C3-N4-H22 -57° | 0.86
3: C1-C2-C3-N4 -165°; C2-C3-N4-H22 -81° | 3.86
4: C1-C2-C3-N4 -60°; C2-C3-N4-H22 70° | 5.56
5: C1-C2-C3-N4 160°; C2-C3-N4-H22 -88° | 5.67

**C[C@]1(CN)OC[C@H]2CCC[C@H]2SC[C@@H]1C#N**

1: C1-C2-C3-N4 -177°; C2-C3-N4-H22 -175° | 0.00
2: C1-C2-C3-N4 -172°; C2-C3-N4-H22 -75° | 0.98
3: C1-C2-C3-N4 -59°; C2-C3-N4-H22 67° | 1.03
4: C1-C2-C3-N4 -179°; C2-C3-N4-H22 64° | 2.30
5: C1-C2-C3-N4 75°; C2-C3-N4-H22 -75° | 2.79

**C[C@]1(CN)OC[C@H]2CCC[C@@H]2SC[C@H]1C#N**

1: C1-C2-C3-N4 -62°; C2-C3-N4-H22 175° | 0.00
2: C1-C2-C3-N4 -179°; C2-C3-N4-H22 -71° | 1.41
3: C1-C2-C3-N4 50°; C2-C3-N4-H22 -61° | 2.32
4: C1-C2-C3-N4 44°; C2-C3-N4-H22 79° | 2.84
5: C1-C2-C3-N4 83°; C2-C3-N4-H22 175° | 4.12

**C[C@]1(CN)OC[C@@H]2CCC[C@H]2SC[C@H]1C#N**

1: C1-C2-C3-N4 68°; C2-C3-N4-H22 -145° | 0.00
2: C1-C2-C3-N4 -61°; C2-C3-N4-H22 176° | 0.77
3: C1-C2-C3-N4 -55°; C2-C3-N4-H22 -58° | 0.90
4: C1-C2-C3-N4 -179°; C2-C3-N4-H22 -71° | 2.09
5: C1-C2-C3-N4 -58°; C2-C3-N4-H22 -167° | 2.32